Reaction enthalpies from bond strengths, calculated (gas phase, 298.15 K, bond dissociation enthalpies in kJ/mol, machine-learned potential, ±2 kJ/mol):

NC1CCCCC1c1ccccc1 + hydrogen fluoride, F -> NC1CCCCC1F + benzene, c1ccccc1; broken C-C in NC1CCCCC1c1ccccc1 433, F-H in hydrogen fluoride, F 570; formed C-F in NC1CCCCC1F 488, C-H in benzene, c1ccccc1 471; ΔH 1003 - 959 = 44 kJ/mol

NCC1CCCCC1Br + hydrogen chloride, Cl -> ClC1CCCCC1Br + methylamine, CN; broken C-C in NCC1CCCCC1Br 330, Cl-H in hydrogen chloride, Cl 431; formed C-Cl in ClC1CCCCC1Br 342, C-H in methylamine, CN 388; ΔH 761 - 730 = 31 kJ/mol